## Computed bonds broken and formed (isolated molecules, 298.15 K, bond dissociation enthalpies in kcal/mol, ±0.5 kcal/mol)

Cc1ccc(S(C)(=O)=O)nn1 + water (O) → CS(=O)(=O)c1ccc(CO)nn1 + hydrogen ([H][H]); broken C-H in Cc1ccc(S(C)(=O)=O)nn1 91.8, O-H in water (O) 118.6; formed C-O in CS(=O)(=O)c1ccc(CO)nn1 84.1, H-H in hydrogen ([H][H]) 104.1; ΔH 210.4 - 188.2 = 22.2 kcal/mol

Cc1ccc(S)nn1 + hydrogen ([H][H]) → Sc1cccnn1 + methane (C); broken C-C in Cc1ccc(S)nn1 102.2, H-H in hydrogen ([H][H]) 104.1; formed C-H in Sc1cccnn1 109.4, C-H in methane (C) 104.7; ΔH 206.3 - 214.1 = -7.8 kcal/mol

Clc1ccc(C2CC2)nn1 + chlorine (ClCl) → Clc1cc(Cl)c(C2CC2)nn1 + hydrogen chloride (Cl); broken C-H in Clc1ccc(C2CC2)nn1 111.5, Cl-Cl in chlorine (ClCl) 57.8; formed C-Cl in Clc1cc(Cl)c(C2CC2)nn1 93.9, H-Cl in hydrogen chloride (Cl) 103.0; ΔH 169.3 - 196.9 = -27.6 kcal/mol